Reaction enthalpies from bond strengths, calculated (isolated molecules, 298.15 K, bond dissociation enthalpies in kcal/mol, from a machine-learned potential, ±0.5 kcal/mol)

OB(O)C#CCCF + chlorine, ClCl → OB(O)C#CCCl + FCCl: ΔH -16.5 kcal/mol
  broken: C-C in OB(O)C#CCCF 79.6, Cl-Cl in chlorine, ClCl 57.8
  formed: C-Cl in OB(O)C#CCCl 69.0, C-Cl in FCCl 84.9

OB(O)CC#Cc1ccccc1 + ammonia, N → NCB(O)O + ethynylbenzene, C#Cc1ccccc1: ΔH 15.9 kcal/mol
  broken: C-C in OB(O)CC#Cc1ccccc1 121.3, N-H in ammonia, N 107.2
  formed: C-N in NCB(O)O 81.8, C-H in ethynylbenzene, C#Cc1ccccc1 130.8

OCC#CCC(F)(F)F + hydrogen bromide, Br → FC(F)(F)CBr + hydroxymethylacetylene, C#CCO: ΔH 10.6 kcal/mol
  broken: C-C in OCC#CCC(F)(F)F 125.6, Br-H in hydrogen bromide, Br 87.2
  formed: C-Br in FC(F)(F)CBr 68.9, C-H in hydroxymethylacetylene, C#CCO 133.3